Computed bond lengths and angles (gas phase, atoms numbered as in the SMILES, hydrogens last)

**C/N=C(\CCC(C)=O)Cc1ccccc1**

bond,length (Å)
C1-N2,1.458
N2=C3,1.273
C3-C4,1.513
C4-C5,1.525
C5-C6,1.516
C6-C7,1.503
C6=O8,1.212
C3-C9,1.513
C9-C10,1.515
C10:C11,1.395
C11:C12,1.392
C12:C13,1.391
C13:C14,1.392
C14:C15,1.391
C15:C10,1.396
C1-H16,1.086
C1-H17,1.092
C1-H18,1.091
C4-H19,1.086
C4-H20,1.094
C5-H21,1.091
C5-H22,1.094
C7-H23,1.090
C7-H24,1.086
C7-H25,1.092
C9-H26,1.092
C9-H27,1.090
C11-H28,1.083
C12-H29,1.081
C13-H30,1.081
C14-H31,1.081
C15-H32,1.082

angle,value (degrees)
C1-N2-C3,119.3
N2-C3-C4,126.4
N2-C3-C9,116.9
C4-C3-C9,116.7
C3-C4-C5,113.6
C4-C5-C6,113.0
C5-C6-C7,116.2
C5-C6-O8,121.3
C7-C6-O8,122.4
C3-C9-C10,113.5
C9-C10-C11,120.7
C9-C10-C15,120.6
C11-C10-C15,118.7
C10-C11-C12,120.9

**Cl[C@@H]1C=C[C@H](c2ccncc2)C=C1**

bond,length (Å)
Cl1-C2,1.825
C2-C3,1.488
C3=C4,1.332
C4-C5,1.500
C5-C6,1.519
C6:C7,1.389
C7:C8,1.392
C8:N9,1.333
N9:C10,1.338
C10:C11,1.388
C5-C12,1.500
C12=C13,1.332
C13-C2,1.488
C11:C6,1.393
C2-H14,1.088
C3-H15,1.081
C4-H16,1.083
C5-H17,1.094
C7-H18,1.082
C8-H19,1.083
C10-H20,1.082
C11-H21,1.082
C12-H22,1.083
C13-H23,1.082

angle,value (degrees)
Cl1-C2-C3,108.4
Cl1-C2-C13,108.5
C3-C2-C13,114.1
C2-C3-C4,122.8
C3-C4-C5,123.8
C4-C5-C6,110.1
C4-C5-C12,112.3
C6-C5-C12,110.1
C5-C6-C7,121.8
C5-C6-C11,120.6
C7-C6-C11,117.6
C6-C7-C8,119.1
C7-C8-N9,123.8
C8-N9-C10,116.6

**O=C(O)CC(=O)C[C@H](O)C(F)F**

bond,length (Å)
O1=C2,1.202
C2-O3,1.343
C2-C4,1.507
C4-C5,1.514
C5=O6,1.213
C5-C7,1.505
C7-C8,1.519
C8-O9,1.409
C8-C10,1.512
C10-F11,1.359
C10-F12,1.356
O3-H13,0.966
C4-H14,1.091
C4-H15,1.088
C7-H16,1.091
C7-H17,1.094
C8-H18,1.095
O9-H19,0.963
C10-H20,1.088

angle,value (degrees)
O1-C2-O3,123.4
O1-C2-C4,125.3
O3-C2-C4,111.3
C2-C4-C5,110.6
C4-C5-O6,120.3
C4-C5-C7,116.9
O6-C5-C7,122.7
C5-C7-C8,112.0
C7-C8-O9,112.6
C7-C8-C10,111.3
O9-C8-C10,105.9
C8-C10-F11,109.3
C8-C10-F12,110.8
F11-C10-F12,107.0